Geometry and vibrations, calculated (isolated molecules, Å, at the energy minimum):

O=[N+]([O-])C/N=C\Cc1ccccc1, C9H10N2O2

23
O=[N+]([O-])C/N=C\Cc1ccccc1 C9H10N2O2
H 3.84 -0.77 -1.92
C 0.74 -0.12 -0.71
H 2.36 2.77 -0.02
O -4.11 1.12 2.08
H 4.22 1.54 -1.10
C 1.79 -0.81 -1.31
C -0.61 -0.77 -0.53
N -3.05 0.72 1.63
H 1.62 -1.82 -1.68
C -2.97 -0.74 1.23
C 0.96 1.17 -0.24
H -0.70 -1.61 -1.22
C 3.04 -0.22 -1.45
C 3.25 1.07 -0.99
H 0.15 1.71 0.23
H -3.81 -1.21 1.74
H 0.17 -1.78 1.27
O -2.06 1.41 1.42
C 2.20 1.77 -0.38
H -1.40 -0.06 -0.75
N -1.73 -1.31 1.67
H -3.14 -0.73 0.15
C -0.74 -1.32 0.88

Frequencies (harmonic, cm-1): 17, 26, 45, 69, 96, 214, 231, 290, 328, 410, 416, 473, 501, 556, 592, 627, 634, 712, 732, 764, 820, 849, 863, 924, 934, 992, 994, 1009, 1019, 1035, 1051, 1078, 1097, 1114, 1174, 1202, 1210, 1231, 1249, 1317, 1333, 1355, 1366, 1400, 1423, 1465, 1490, 1515, 1534, 1621, 1634, 1653, 1709, 3039, 3061, 3108, 3127, 3169, 3176, 3184, 3192, 3200, 3210
Zero-point energy: 4.951 eV
Entropy at 298.15 K (vibrations below 60 cm^-1 counted as 60): 453.2 J/(mol K)
Rotational constants (GHz): 2.007, 0.393, 0.344

OC/C=N\CC1CC1, C6H11NO

19
OC/C=N\CC1CC1 C6H11NO
C 1.89 1.50 -1.01
C 0.32 0.18 0.59
C 1.68 0.72 0.26
O -3.57 -1.50 0.67
H 1.05 1.59 -1.67
H -1.73 -1.69 1.48
H 3.55 0.04 -0.72
H -0.27 0.95 1.10
H 2.56 2.35 -0.97
C -2.27 -0.97 0.86
C -1.54 -0.78 -0.45
H -2.07 -1.13 -1.33
H -2.29 -0.03 1.41
H 0.42 -0.66 1.30
H 2.02 -0.66 -1.43
H -4.11 -0.83 0.26
H 2.24 1.06 1.12
N -0.38 -0.27 -0.60
C 2.49 0.13 -0.86

Frequencies (harmonic, cm-1): 31, 69, 130, 135, 208, 254, 338, 374, 439, 508, 663, 761, 788, 809, 822, 887, 950, 1008, 1028, 1053, 1057, 1080, 1087, 1102, 1139, 1140, 1206, 1209, 1237, 1278, 1346, 1391, 1399, 1409, 1417, 1460, 1471, 1485, 1516, 1709, 2987, 3013, 3025, 3081, 3101, 3148, 3150, 3162, 3237, 3248, 3851
Zero-point energy: 4.488 eV
Entropy at 298.15 K (vibrations below 60 cm^-1 counted as 60): 389.4 J/(mol K)
Rotational constants (GHz): 7.552, 0.809, 0.784

OC/C=N/CF, C3H6FNO

12
OC/C=N/CF C3H6FNO
H 1.09 -1.57 0.50
H -1.61 0.58 1.99
H 1.51 -0.47 -1.88
N -0.09 0.09 0.70
H 0.07 -1.48 -1.96
H -0.17 1.63 2.06
O 1.34 -1.86 -0.39
C 0.75 -0.95 -1.27
F -1.46 2.00 0.58
H -0.54 0.86 -1.17
C -0.84 1.08 1.40
C -0.04 0.10 -0.56

Frequencies (harmonic, cm-1): 96, 191, 232, 248, 275, 418, 602, 735, 843, 920, 1040, 1069, 1099, 1117, 1155, 1266, 1295, 1322, 1372, 1420, 1471, 1505, 1510, 1740, 3010, 3036, 3077, 3119, 3132, 3730
Zero-point energy: 2.606 eV
Entropy at 298.15 K (vibrations below 60 cm^-1 counted as 60): 332.7 J/(mol K)
Rotational constants (GHz): 11.663, 1.728, 1.534

OC/C=N\CF, C3H6FNO

12
OC/C=N\CF C3H6FNO
F -0.37 0.83 -1.65
H 2.27 0.81 1.93
H -1.17 -0.89 -2.27
O 1.56 0.17 1.87
H -2.27 0.24 -1.44
C -1.28 -0.21 -1.43
C -0.22 -0.68 0.64
N -1.11 -0.93 -0.23
H -0.21 -1.32 1.52
H 1.52 0.25 -0.21
H 0.42 1.36 0.61
C 0.86 0.37 0.65

Frequencies (harmonic, cm-1): 81, 134, 199, 247, 322, 421, 446, 725, 806, 990, 1002, 1055, 1066, 1090, 1110, 1247, 1267, 1298, 1391, 1417, 1451, 1501, 1503, 1755, 3043, 3073, 3088, 3122, 3127, 3869
Zero-point energy: 2.594 eV
Entropy at 298.15 K (vibrations below 60 cm^-1 counted as 60): 339.1 J/(mol K)
Rotational constants (GHz): 7.707, 2.153, 1.719

OCC/C=N\CBr, C4H8BrNO

15
OCC/C=N\CBr C4H8BrNO
C -0.06 -1.00 -1.99
H -1.89 -0.55 0.73
H 0.76 -1.57 -1.57
H 1.15 -0.34 0.15
C -0.99 -0.61 0.11
H 0.35 1.99 -0.07
O -0.14 2.05 0.75
H -0.37 -1.41 -2.94
H -0.53 0.92 2.36
Br 0.72 0.74 -2.48
C 0.30 -0.35 0.83
H 0.46 -1.15 1.56
N -1.19 -0.86 -1.12
H 1.19 1.16 2.07
C 0.23 0.97 1.59

Frequencies (harmonic, cm-1): 65, 80, 121, 182, 255, 312, 339, 398, 509, 606, 640, 825, 900, 931, 946, 1017, 1022, 1112, 1121, 1199, 1223, 1259, 1278, 1356, 1378, 1418, 1436, 1476, 1513, 1526, 1708, 3025, 3040, 3083, 3087, 3104, 3120, 3181, 3798
Zero-point energy: 3.322 eV
Entropy at 298.15 K (vibrations below 60 cm^-1 counted as 60): 384.3 J/(mol K)
Rotational constants (GHz): 2.607, 1.117, 0.869

OCC/C=N/CF, C4H8FNO

15
OCC/C=N/CF C4H8FNO
H 1.55 -1.48 -0.17
N 0.16 0.94 -0.23
O 0.13 -1.53 -1.67
H -0.99 0.77 1.47
C -0.43 0.27 0.67
C 0.10 2.36 -0.21
H 0.21 -0.58 -1.75
C -0.40 -1.22 0.69
H 1.12 2.75 -0.14
C 0.53 -1.83 -0.35
H -0.38 2.72 -1.12
F -0.61 2.89 0.86
H -1.42 -1.59 0.53
H -0.11 -1.55 1.69
H 0.53 -2.91 -0.26

Frequencies (harmonic, cm-1): 68, 140, 178, 226, 245, 278, 387, 556, 573, 689, 819, 898, 949, 977, 1047, 1088, 1097, 1115, 1119, 1225, 1262, 1296, 1388, 1395, 1410, 1426, 1443, 1460, 1509, 1511, 1730, 3021, 3029, 3070, 3073, 3100, 3106, 3128, 3777
Zero-point energy: 3.398 eV
Entropy at 298.15 K (vibrations below 60 cm^-1 counted as 60): 359.2 J/(mol K)
Rotational constants (GHz): 6.397, 1.295, 1.133